**Calculated geometry of N/N=C\[SiH3], CH6N2Si (isolated molecules, Å, at the energy minimum)**

10
N/N=C\[SiH3] CH6N2Si
H 1.661 -1.698 -1.324
H -0.612 1.386 -1.128
H 0.610 0.036 2.035
H -2.239 0.125 0.087
N 1.104 -0.989 0.409
N 0.849 -1.274 -0.907
C 0.373 -0.098 0.984
Si -1.004 0.919 0.221
H 0.508 -0.495 -1.460
H -1.250 2.087 1.084

Rotational constants (GHz): 13.751, 3.635, 2.983